**Computed geometry of CCc1nc(N(C)C)c(OC)n1C(=O)OC, C10H17N3O3 (isolated molecules, Å, at the energy minimum)**

Rotational constants (GHz): 0.668, 0.456, 0.286

33
CCc1nc(N(C)C)c(OC)n1C(=O)OC C10H17N3O3
O 1.77 -2.07 1.21
H -4.55 -0.83 1.41
H 2.05 2.41 -0.96
H 2.28 -1.63 -1.35
C 2.30 -3.12 2.03
H 1.40 3.58 -2.11
H -1.54 3.31 -1.29
C -2.40 -0.94 1.31
H -1.83 1.98 -2.41
C 1.16 2.95 -1.26
H -0.82 3.35 -2.92
C -3.73 -0.36 0.86
O -0.15 -2.28 2.35
N -1.38 0.69 -0.25
C -1.26 -0.30 0.59
H 1.73 -4.03 1.90
O 2.14 0.13 -0.26
N 0.11 2.02 -1.64
H 3.66 -0.51 -1.45
H 2.15 -0.13 -2.32
H -2.38 -2.02 1.14
H 2.28 -2.83 3.08
C -0.11 1.00 -0.71
C 2.57 -0.58 -1.42
C 0.80 0.17 -0.14
H -3.89 -0.52 -0.20
N 0.07 -0.68 0.71
H -2.26 -0.81 2.38
C -1.09 2.70 -2.08
H 0.85 3.59 -0.42
H 3.32 -3.25 1.69
H -3.77 0.72 1.03
C 0.52 -1.74 1.51